Geometry, computed (gas phase, Å, at the energy minimum)

O=C(COc1cncc2occc12)Nc1cc(Br)ccn1, C14H10BrN3O3

31
O=C(COc1cncc2occc12)Nc1cc(Br)ccn1 C14H10BrN3O3
C 1.8837 -0.3329 -1.0379
C -1.1074 2.7418 -3.8398
H -3.2098 -3.0733 3.7130
N 0.5925 -0.0912 -1.3891
H 2.3623 -2.3709 -0.6815
O 0.8773 -1.9017 0.5857
C -1.0263 -0.7969 3.4482
H 2.8607 -1.2668 0.6073
C -1.5117 -2.6974 2.3311
H -2.8886 1.7434 -3.1820
N -1.2353 0.8765 -2.3332
O 2.8569 0.2718 -1.4418
H -1.5119 -3.5196 1.6393
H 1.9835 1.7837 -2.7881
C 1.0823 0.0601 2.0441
C 2.0590 -1.5108 -0.0880
H 1.9296 0.4713 1.5132
Br 1.3014 3.9977 -4.6577
O -2.1065 -1.3595 4.0562
C 0.4903 -1.1302 1.6455
C 0.2745 2.7351 -3.7134
C -0.6138 -1.5773 2.3763
C -2.3721 -2.5023 3.3566
H -1.6148 3.4574 -4.4673
N 0.6577 0.7927 3.0952
H -0.7074 0.9887 4.6374
C -1.8093 1.7845 -3.1220
C 0.0933 0.9008 -2.2359
C 0.9139 1.8121 -2.9050
H -0.1191 -0.6698 -0.9686
C -0.3852 0.3831 3.8022

Rotational constants (GHz): 0.566, 0.097, 0.093

NS(=O)(=O)[C@H]1C[C@H]([C@@H](O)c2cscn2)NC[C@H]1Nc1cccnc1, C14H19N5O3S2

43
NS(=O)(=O)[C@H]1C[C@H]([C@@H](O)c2cscn2)NC[C@H]1Nc1cccnc1 C14H19N5O3S2
H -1.3470 1.4203 -0.9727
C -0.7732 1.1391 -0.0906
N 1.1252 2.8757 -4.7654
O 2.8927 2.2711 0.7015
N -1.5447 0.1879 0.6977
N -2.0930 -2.7239 0.7113
H 4.1194 0.8776 2.3573
C 0.5721 0.5414 -0.5307
H -2.3791 -4.3275 -0.6158
H 2.9650 0.9242 3.5782
C -1.5811 -3.7667 2.7063
C 0.5780 -0.8087 1.5824
C 0.1785 2.1287 -5.3484
C -2.1471 -3.9813 0.3791
S -1.8137 -5.0881 1.6465
C 1.4458 2.5963 -3.5105
C -1.7733 -2.5888 2.0461
H -3.1154 -0.1147 2.0653
C -0.8107 -0.2415 1.8883
H 2.2160 3.2121 -3.0574
H 1.1191 -1.0251 2.5059
O -2.9715 -0.6638 2.8492
S 2.1164 1.4805 1.6106
H 1.8928 2.0684 -1.0659
C -0.4645 1.0946 -4.6882
H -0.6069 2.0427 0.4984
H -1.2522 -1.3494 3.6692
H 0.3423 -0.4119 -1.0225
H -1.3364 -3.9116 3.7445
C 0.8618 1.5681 -2.7496
H 2.3018 -0.4069 0.3259
C -1.6857 -1.2225 2.6749
C -0.1281 0.8061 -3.3703
H -0.6989 0.6425 2.5159
H 0.4700 -1.7541 1.0449
N 3.1589 0.6978 2.6133
N 1.3250 1.3385 -1.4664
H -0.6316 0.0043 -2.8493
C 1.4115 0.1139 0.6836
H -0.0679 2.3767 -6.3714
H -1.2274 0.5198 -5.1934
O 1.1203 2.0902 2.4346
H -1.7633 -0.6319 0.1375

Rotational constants (GHz): 0.268, 0.129, 0.099